Computed conformers (gas phase, atoms numbered as in the SMILES, hydrogens last, from a machine-learned potential, ±0.1 kcal/mol)

C[S@](=O)C[C@@H](N)CCl:

| conformer | shape | relative energy (kcal/mol) |
| --- | --- | --- |
| 1 | C1-S2-C4-C5 168°; S2-C4-C5-N6 -76°; C4-C5-N6-H15 57°; C4-C5-C7-Cl8 60°; hydrogen bond N6-H···O3 2.15 Å | 0.00 |
| 2 | C1-S2-C4-C5 171°; S2-C4-C5-N6 63°; C4-C5-N6-H15 -62°; C4-C5-C7-Cl8 -63° | 0.38 |
| 3 | C1-S2-C4-C5 75°; S2-C4-C5-N6 77°; C4-C5-N6-H15 -64°; C4-C5-C7-Cl8 177°; hydrogen bond N6-H···O3 2.15 Å | 0.43 |
| 4 | C1-S2-C4-C5 169°; S2-C4-C5-N6 68°; C4-C5-N6-H15 75°; C4-C5-C7-Cl8 -63° | 0.59 |
| 5 | C1-S2-C4-C5 91°; S2-C4-C5-N6 -51°; C4-C5-N6-H15 -168°; C4-C5-C7-Cl8 171°; hydrogen bond N6-H···O3 2.26 Å | 0.90 |

O=C(/C=C/c1nnon1)OC(F)(F)F:

| conformer | shape | relative energy (kcal/mol) |
| --- | --- | --- |
| 1 | O1-C2-C3-C4 0°; C3-C4-C5-N6 0°; O1-C2-O10-C11 0°; C2-O10-C11-F12 -180° | 0.00 |
| 2 | O1-C2-C3-C4 180°; C3-C4-C5-N6 0°; O1-C2-O10-C11 0°; C2-O10-C11-F12 -61° | 0.38 |
| 3 | O1-C2-C3-C4 0°; C3-C4-C5-N6 -180°; O1-C2-O10-C11 0°; C2-O10-C11-F12 -61° | 1.18 |
| 4 | O1-C2-C3-C4 180°; C3-C4-C5-N6 -180°; O1-C2-O10-C11 0°; C2-O10-C11-F12 -61° | 1.57 |

O=C=C/C=C/CCl:

| conformer | shape | relative energy (kcal/mol) |
| --- | --- | --- |
| 1 | C2-C3-C4-C5 178°; C4-C5-C6-Cl7 -116° | 0.00 |
| 2 | C2-C3-C4-C5 180°; C4-C5-C6-Cl7 0° | 0.93 |
| 3 | C2-C3-C4-C5 3°; C4-C5-C6-Cl7 -115° | 1.49 |
| 4 | C2-C3-C4-C5 0°; C4-C5-C6-Cl7 0° | 2.44 |

O=C=C/C=C\CCl:

| conformer | shape | relative energy (kcal/mol) |
| --- | --- | --- |
| 1 | C2-C3-C4-C5 -177°; C4-C5-C6-Cl7 -87° | 0.00 |
| 2 | C2-C3-C4-C5 -35°; C4-C5-C6-Cl7 -133° | 1.84 |

C[C@](O)(C#N)c1ccc(N)cc1:

| conformer | shape | relative energy (kcal/mol) |
| --- | --- | --- |
| 1 | C1-C2-O3-H16 174°; C1-C2-C6-C7 -73°; C8-C9-N10-H19 158° | 0.00 |
| 2 | C1-C2-O3-H16 -53°; C1-C2-C6-C7 -91°; C8-C9-N10-H19 -157° | 1.38 |
| 3 | C1-C2-O3-H16 89°; C1-C2-C6-C7 -180°; C8-C9-N10-H19 -25° | 2.52 |

COCc1ccc(C(C)(C)C)[nH]1:

| conformer | shape | relative energy (kcal/mol) |
| --- | --- | --- |
| 1 | C1-O2-C3-C4 67°; O2-C3-C4-C5 -132°; C6-C7-C8-C9 -125° | 0.00 |
| 2 | C1-O2-C3-C4 65°; O2-C3-C4-C5 -126°; C6-C7-C8-C9 -67° | 0.85 |
| 3 | C1-O2-C3-C4 178°; O2-C3-C4-C5 141°; C6-C7-C8-C9 -118° | 0.99 |